Isomers, calculated (isolated molecules, 298.15 K):

C8H11F3O2S (±0.2 kcal/mol):

isomer: ΔH relative to the lowest isomer listed (kcal/mol)
CO[C@@H]1O[C@H]2CCSC[C@@]12C(F)(F)F: 1.7
CO[C@@H]1O[C@@H]2CCSC[C@@]12C(F)(F)F: 18.2
CO[C@@H]1O[C@H]2CCSC[C@]12C(F)(F)F: 14.9
CO[C@@H]1O[C@@H]2CCSC[C@]12C(F)(F)F: 0.0

C7H8O3S (±0.2 kcal/mol):

O=C[C@@H](O)[C@H](O)c1cccs1: 0.9
O=C[C@@H](O)[C@@H](O)c1cccs1: 0.0

C14H19NO (±0.7 kcal/mol):

c1cncc(CCC[C@@]23CCO[C@@H]2CC3)c1: 18.4
C=CCCN(C)/C=C/c1ccc(OC)cc1: 36.2
Nc1ccc([C@@H]2CCC=C[C@H]2CCO)cc1: 0.0